# Tautomeric equilibria (calculated, isolated molecules, 298.15 K, ±0.016 eV)

tautomer A,tautomer B,ΔH (A to B) (eV),ΔG (A to B) (eV),B at equilibrium (%)
N=C(O)C(Cl)CCO,NC(=O)C(Cl)CCO,-0.598,-0.568,>99
NC(O)=C(Cl)CCO,NC(=O)C(Cl)CCO,-0.899,-0.886,>99